Geometry, calculated (isolated molecules, Å, at the energy minimum):

**C=Cc1cccc(OC(C)=O)c1OC(C)=O, C12H12O4**

Rotational constants (GHz): 0.778, 0.468, 0.319

28
C=Cc1cccc(OC(C)=O)c1OC(C)=O C12H12O4
C -3.29 -1.62 -2.02
C -2.56 -1.23 -0.97
C -1.75 -0.00 -0.92
C -2.02 1.10 -1.74
C -1.24 2.24 -1.68
C -0.17 2.32 -0.79
C 0.10 1.24 0.04
O 1.09 1.26 1.00
C 2.38 1.48 0.58
C 3.33 1.20 1.70
O 2.67 1.83 -0.53
C -0.69 0.09 -0.03
O -0.47 -0.95 0.86
C 0.73 -1.60 0.79
C 0.81 -2.63 1.87
O 1.58 -1.35 -0.02
H -3.87 -2.53 -1.98
H -3.33 -1.05 -2.93
H -2.52 -1.86 -0.09
H -2.86 1.06 -2.42
H -1.46 3.08 -2.31
H 0.45 3.20 -0.73
H 2.95 1.61 2.63
H 4.30 1.60 1.46
H 3.40 0.12 1.81
H 1.72 -3.20 1.76
H -0.06 -3.29 1.82
H 0.78 -2.14 2.84

**CC(=O)N/C=C/C=C\c1ccc([N+](=O)[O-])cc1, C12H12N2O3**

Rotational constants (GHz): 1.006, 0.150, 0.135

29
CC(=O)N/C=C/C=C\c1ccc([N+](=O)[O-])cc1 C12H12N2O3
C -1.22 -0.09 5.43
C -0.23 -0.83 4.59
O 0.52 -1.68 5.03
N -0.21 -0.47 3.26
C 0.68 -1.02 2.35
C 0.72 -0.68 1.05
C 1.69 -1.26 0.15
C 1.80 -1.06 -1.18
C 0.89 -0.27 -2.02
C 1.43 0.52 -3.05
C 0.62 1.28 -3.87
C -0.75 1.24 -3.67
N -1.62 2.05 -4.53
O -2.83 1.98 -4.34
O -1.09 2.75 -5.37
C -1.33 0.45 -2.68
C -0.50 -0.30 -1.87
H -0.73 0.78 5.87
H -1.56 -0.73 6.24
H -2.08 0.26 4.86
H -0.85 0.24 2.95
H 1.34 -1.75 2.78
H 0.03 0.06 0.66
H 2.44 -1.89 0.62
H 2.65 -1.50 -1.69
H 2.50 0.53 -3.20
H 1.03 1.90 -4.65
H -2.40 0.43 -2.58
H -0.94 -0.95 -1.12

**N#Cc1cccc(CCC(N)=O)c1, C10H10N2O**

Rotational constants (GHz): 1.576, 0.431, 0.401

23
N#Cc1cccc(CCC(N)=O)c1 C10H10N2O
N -3.49 3.06 -1.60
C -2.58 2.34 -1.56
C -1.46 1.45 -1.49
C -0.34 1.68 -2.29
C 0.74 0.81 -2.22
C 0.70 -0.28 -1.35
C -0.42 -0.52 -0.55
C -0.44 -1.67 0.43
C 0.07 -1.26 1.81
C 1.56 -0.96 1.78
N 1.97 0.03 2.60
O 2.33 -1.60 1.09
C -1.49 0.36 -0.62
H -0.32 2.53 -2.96
H 1.61 0.97 -2.84
H 1.54 -0.95 -1.29
H 0.18 -2.48 0.06
H -1.47 -2.04 0.52
H -0.49 -0.40 2.18
H -0.08 -2.08 2.51
H 2.95 0.24 2.66
H 1.32 0.56 3.16
H -2.38 0.20 -0.02

**CC(=O)Nc1oncc1N(C)C1CCNCC1, C11H18N4O2**

Rotational constants (GHz): 0.693, 0.306, 0.264

35
CC(=O)Nc1oncc1N(C)C1CCNCC1 C11H18N4O2
C 4.07 0.95 -1.98
C 2.87 1.82 -1.79
O 2.92 3.03 -1.75
N 1.63 1.21 -1.66
C 1.27 -0.11 -1.61
O 2.12 -1.07 -1.94
N 1.45 -2.32 -1.84
C 0.24 -2.02 -1.45
C 0.05 -0.62 -1.28
N -1.07 0.16 -0.90
C -2.24 -0.11 -1.72
C -1.36 0.18 0.54
C -0.21 0.78 1.33
C -0.55 0.85 2.81
N -0.87 -0.49 3.30
C -2.04 -1.03 2.63
C -1.75 -1.18 1.14
H 3.99 0.37 -2.89
H 4.94 1.60 -2.03
H 4.17 0.25 -1.15
H 0.86 1.84 -1.49
H -0.46 -2.82 -1.31
H -1.99 0.04 -2.77
H -3.03 0.58 -1.45
H -2.63 -1.13 -1.61
H -2.23 0.85 0.65
H 0.68 0.16 1.20
H 0.01 1.78 0.95
H 0.30 1.23 3.37
H -1.39 1.55 2.95
H -1.02 -0.47 4.29
H -2.92 -0.38 2.75
H -2.28 -2.00 3.06
H -0.92 -1.88 1.02
H -2.62 -1.59 0.63

**O=[N+]([O-])c1cc(O)ccn1, C5H4N2O3**

Rotational constants (GHz): 2.852, 1.008, 0.745

14
O=[N+]([O-])c1cc(O)ccn1 C5H4N2O3
O -3.24 -0.28 -0.82
N -2.40 -0.64 -0.02
O -2.58 -1.39 0.93
C -1.01 -0.13 -0.20
C -0.05 -0.55 0.72
C 1.23 -0.06 0.53
O 2.26 -0.37 1.34
C 1.48 0.80 -0.54
C 0.42 1.14 -1.37
N -0.82 0.68 -1.22
H -0.32 -1.22 1.52
H 1.96 -0.97 2.03
H 2.47 1.20 -0.70
H 0.58 1.80 -2.21

**C=CCCc1cccc(O)c1, C10H12O**

Rotational constants (GHz): 2.701, 0.500, 0.442

23
C=CCCc1cccc(O)c1 C10H12O
C -2.51 2.62 2.16
C -1.76 2.49 1.06
C -1.30 1.18 0.50
C 0.23 1.08 0.49
C 0.70 -0.23 -0.09
C 0.88 -1.35 0.73
C 1.27 -2.56 0.17
C 1.49 -2.68 -1.19
C 1.31 -1.56 -2.01
O 1.50 -1.60 -3.36
C 0.91 -0.35 -1.46
H -2.80 3.59 2.53
H -2.84 1.76 2.71
H -1.44 3.38 0.53
H -1.66 1.07 -0.53
H -1.72 0.36 1.08
H 0.64 1.91 -0.08
H 0.60 1.18 1.51
H 0.72 -1.26 1.79
H 1.42 -3.42 0.81
H 1.80 -3.62 -1.63
H 1.78 -2.49 -3.60
H 0.79 0.50 -2.12